Calculated conformers (gas phase, atoms numbered as in the SMILES, hydrogens last, machine-learned potential, ±0.1 kcal/mol)

O=C(O)/C=C/C(=O)OCOc1ccccc1

| conformer | shape | ΔE (kcal/mol) |
| --- | --- | --- |
| 1 | O1-C2-O3-H17 0°; O1-C2-C4-C5 -1°; C4-C5-C6-O7 -176°; C5-C6-O8-C9 -175°; C6-O8-C9-O10 82° | 0.00 |
| 2 | O1-C2-O3-H17 0°; O1-C2-C4-C5 179°; C4-C5-C6-O7 -176°; C5-C6-O8-C9 -174°; C6-O8-C9-O10 80° | 0.14 |
| 3 | O1-C2-O3-H17 0°; O1-C2-C4-C5 0°; C4-C5-C6-O7 1°; C5-C6-O8-C9 -178°; C6-O8-C9-O10 130° | 0.15 |
| 4 | O1-C2-O3-H17 0°; O1-C2-C4-C5 1°; C4-C5-C6-O7 1°; C5-C6-O8-C9 -179°; C6-O8-C9-O10 176° | 0.42 |

CCOc1cccc(CO)c1

| conformer | shape | ΔE (kcal/mol) |
| --- | --- | --- |
| 1 | C1-C2-O3-C4 178°; C2-O3-C4-C5 -178°; C7-C8-C9-O10 -133°; C8-C9-O10-H22 56° | 0.00 |
| 2 | C1-C2-O3-C4 -179°; C2-O3-C4-C5 0°; C7-C8-C9-O10 49°; C8-C9-O10-H22 53° | 0.31 |
| 3 | C1-C2-O3-C4 179°; C2-O3-C4-C5 -179°; C7-C8-C9-O10 49°; C8-C9-O10-H22 52° | 0.55 |
| 4 | C1-C2-O3-C4 178°; C2-O3-C4-C5 2°; C7-C8-C9-O10 174°; C8-C9-O10-H22 176° | 1.38 |
| 5 | C1-C2-O3-C4 180°; C2-O3-C4-C5 0°; C7-C8-C9-O10 -27°; C8-C9-O10-H22 176° | 1.50 |

CC[C@@H](O)C(=O)OCN

| conformer | shape | ΔE (kcal/mol) |
| --- | --- | --- |
| 1 | C1-C2-C3-O4 -65°; C2-C3-O4-H16 123°; C2-C3-C5-O6 -121°; C3-C5-O7-C8 -180°; C5-O7-C8-N9 -72°; hydrogen bond O4-H···O6 2.04 Å | 0.00 |
| 2 | C1-C2-C3-O4 -64°; C2-C3-O4-H16 124°; C2-C3-C5-O6 -122°; C3-C5-O7-C8 -180°; C5-O7-C8-N9 176°; hydrogen bond O4-H···O6 2.04 Å | 1.44 |
| 3 | C1-C2-C3-O4 59°; C2-C3-O4-H16 119°; C2-C3-C5-O6 -117°; C3-C5-O7-C8 -179°; C5-O7-C8-N9 175°; hydrogen bond O4-H···O6 2.03 Å | 1.68 |
| 4 | C1-C2-C3-O4 171°; C2-C3-O4-H16 100°; C2-C3-C5-O6 -98°; C3-C5-O7-C8 -178°; C5-O7-C8-N9 180°; hydrogen bond O4-H···O6 2.10 Å | 2.91 |
| 5 | C1-C2-C3-O4 60°; C2-C3-O4-H16 87°; C2-C3-C5-O6 78°; C3-C5-O7-C8 178°; C5-O7-C8-N9 178° | 4.13 |

CC(C)(C)[C@@H](Cl)Cc1ccncc1

| conformer | shape | ΔE (kcal/mol) |
| --- | --- | --- |
| 1 | C1-C2-C5-Cl6 175°; C2-C5-C7-C8 168°; C5-C7-C8-C9 103° | 0.00 |
| 2 | C1-C2-C5-Cl6 -64°; C2-C5-C7-C8 76°; C5-C7-C8-C9 -126° | 1.79 |
| 3 | C1-C2-C5-Cl6 -57°; C2-C5-C7-C8 -57°; C5-C7-C8-C9 112° | 1.92 |

N[C@@H]1[C@@H](S)CS[C@]1(N)O

| conformer | shape | ΔE (kcal/mol) |
| --- | --- | --- |
| 1 | H10-N1-C2-C3 60°; C2-C3-S4-H14 62°; S6-C7-N8-H17 50°; S6-C7-O9-H19 73° | 0.00 |
| 2 | H10-N1-C2-C3 -168°; C2-C3-S4-H14 -161°; S6-C7-N8-H17 -79°; S6-C7-O9-H19 -150°; hydrogen bond O9-H···N1 2.05 Å | 0.48 |
| 3 | H10-N1-C2-C3 -174°; C2-C3-S4-H14 -93°; S6-C7-N8-H17 -79°; S6-C7-O9-H19 -150°; hydrogen bond O9-H···N1 2.10 Å | 0.64 |
| 4 | H10-N1-C2-C3 -76°; C2-C3-S4-H14 64°; S6-C7-N8-H17 -174°; S6-C7-O9-H19 -87°; hydrogen bond O9-H···N1 2.03 Å | 0.92 |
| 5 | H10-N1-C2-C3 57°; C2-C3-S4-H14 -170°; S6-C7-N8-H17 168°; S6-C7-O9-H19 75° | 1.06 |

Nc1ccc(COC(=O)/C=C/CC(=O)O)cc1

| conformer | shape | ΔE (kcal/mol) |
| --- | --- | --- |
| 1 | H18-N1-C2-C3 155°; C4-C5-C6-O7 -94°; C5-C6-O7-C8 85°; C6-O7-C8-O9 2°; O7-C8-C10-C11 177° | 0.00 |
| 2 | H18-N1-C2-C3 -27°; C4-C5-C6-O7 88°; C5-C6-O7-C8 87°; C6-O7-C8-O9 2°; O7-C8-C10-C11 -180° | 0.02 |
| 3 | H18-N1-C2-C3 -157°; C4-C5-C6-O7 96°; C5-C6-O7-C8 -85°; C6-O7-C8-O9 -2°; O7-C8-C10-C11 177° | 0.03 |
| 4 | H18-N1-C2-C3 -156°; C4-C5-C6-O7 96°; C5-C6-O7-C8 178°; C6-O7-C8-O9 1°; O7-C8-C10-C11 177° | 0.70 |